# Bonds broken and formed, computed (isolated molecules, 298.15 K, bond dissociation enthalpies in kJ/mol, ±2 kJ/mol)

CC(=O)NCOCC(=O)O + CCl → COCC(=O)O + CC(=O)NCCl; broken O-C in CC(=O)NCOCC(=O)O 358, C-Cl in CCl 350; formed O-C in COCC(=O)O 354, C-Cl in CC(=O)NCCl 323; ΔH 708 - 677 = 31 kJ/mol